Calculated positions (Å) and forces (eV/Å, ±0.009), distorted molecules. Atoms in the order of the SMILES, hydrogens last

## OB(O)[SiH2]Cc1ccc(F)cc1

Energy above the relaxed shape: 0.390 eV

atom	x (Å)	y (Å)	z (Å)	Fx (eV/Å)	Fy (eV/Å)	Fz (eV/Å)
O1	-1.562	-3.042	0.230	-0.218	0.228	-1.495
B2	-0.307	-2.528	0.451	-0.759	-0.742	0.383
O3	0.103	-2.565	1.741	-0.065	0.033	0.976
Si4	0.948	-1.881	-0.965	0.426	0.437	0.288
C5	1.726	-0.265	-0.390	0.027	1.268	-1.744
C6	0.686	0.816	-0.126	1.053	-1.384	-1.794
C7	0.272	1.615	-1.173	-2.182	1.949	0.543
C8	-0.798	2.571	-0.960	2.448	-2.428	1.308
C9	-1.318	2.674	0.302	0.157	-0.604	0.255
F10	-2.280	3.571	0.537	-0.209	0.227	0.151
C11	-0.898	1.838	1.339	-1.201	0.597	0.455
C12	0.060	0.884	1.085	0.233	-0.108	2.385
H13	-1.810	-3.006	-0.720	0.204	-0.053	1.192
H14	-0.560	-2.896	2.385	0.550	0.273	-0.886
H15	0.237	-1.614	-2.220	-0.143	-0.035	-0.269
H16	2.021	-2.867	-1.205	0.004	-0.111	-0.083
H17	2.447	0.119	-1.169	-0.732	-0.477	0.621
H18	2.308	-0.394	0.475	0.750	-0.453	1.251
H19	0.691	1.601	-2.157	0.374	-0.316	-0.238
H20	-1.091	3.204	-1.708	-0.775	1.408	-1.762
H21	-1.397	1.935	2.317	0.442	-0.085	-0.589
H22	0.414	0.261	1.941	-0.385	0.376	-0.948

Bond to hydrogen, length, relaxed length, force on H away from its neighbour:
O1–H13 0.982 0.955 -1.206
O3–H14 0.982 0.963 -1.045
Si4–H15 1.467 1.484 0.293
Si4–H16 1.477 1.482 0.091
C5–H17 1.129 1.090 -1.058
C5–H18 1.051 1.092 1.501
C7–H19 1.070 1.082 0.370
C8–H20 1.023 1.080 2.382
C11–H21 1.102 1.080 -0.730
C12–H22 1.116 1.081 -1.059

## C/N=C(/[SiH3])COC

Energy above the relaxed shape: 1.067 eV

atom	x (Å)	y (Å)	z (Å)	Fx (eV/Å)	Fy (eV/Å)	Fz (eV/Å)
C1	-0.733	0.986	1.935	0.072	-0.003	-0.082
N2	-1.026	1.111	0.513	-0.074	-0.014	-0.318
C3	-0.168	0.720	-0.353	0.998	-0.574	1.425
Si4	-0.415	0.773	-2.136	-5.107	3.320	-0.453
C5	1.186	0.099	-0.018	0.075	-0.020	0.670
O6	1.113	-1.007	0.852	0.102	-0.036	-0.025
C7	0.418	-2.093	0.275	-0.053	0.038	0.014
H8	0.330	0.978	2.175	0.006	-0.001	0.006
H9	-1.163	0.051	2.299	0.001	0.018	-0.033
H10	-1.226	1.804	2.452	-0.014	0.012	-0.009
H11	0.450	1.583	-2.888	1.467	0.415	-0.659
H12	-0.862	-0.402	-2.758	0.152	-1.591	-0.558
H13	-1.886	1.739	-2.257	2.186	-1.446	0.092
H14	1.813	0.842	0.478	0.066	-0.017	-0.019
H15	1.692	-0.192	-0.948	0.092	-0.058	-0.041
H16	0.498	-2.925	0.968	-0.004	-0.005	-0.006
H17	0.862	-2.376	-0.684	0.020	-0.023	-0.013
H18	-0.638	-1.854	0.117	0.017	-0.013	0.007

Bond to hydrogen, length, relaxed length, force on H away from its neighbour:
C1–H8 1.090 1.090 0.007
C1–H9 1.092 1.092 -0.027
C1–H10 1.086 1.086 0.011
Si4–H11 1.404 1.480 1.497
Si4–H12 1.403 1.480 1.532
Si4–H13 1.764 1.469 -2.621
C5–H14 1.091 1.091 0.018
C5–H15 1.098 1.098 0.092
C7–H16 1.086 1.086 0.000
C7–H17 1.094 1.094 0.025
C7–H18 1.094 1.094 -0.020